# Computed vibrations (isolated molecules, harmonic)

## C1CC[C@@]23NCNC[C@@H]2CC[C@H]3NC1, C11H21N3

Vibrational wavenumbers, cm⁻¹: 49, 145, 156, 192, 215, 268, 280, 296, 328, 350, 398, 411, 422, 445, 508, 519, 562, 567, 617, 664, 709, 760, 776, 818, 838, 846, 862, 886, 898, 944, 952, 964, 976, 980, 1011, 1031, 1040, 1073, 1080, 1099, 1112, 1119, 1150, 1167, 1174, 1184, 1198, 1228, 1233, 1245, 1264, 1266, 1299, 1311, 1315, 1327, 1340, 1344, 1356, 1363, 1374, 1378, 1386, 1394, 1402, 1405, 1419, 1469, 1477, 1483, 1488, 1490, 1491, 1497, 1500, 1503, 1507, 1521, 2938, 2948, 2980, 3010, 3019, 3026, 3033, 3034, 3043, 3056, 3066, 3071, 3077, 3080, 3086, 3092, 3097, 3110, 3513, 3514, 3544
Zero-point energy: 8.831 eV
Entropy at 298.15 K (vibrations below 60 cm^-1 counted as 60): 436.7 J/(mol K)
Rotational constants (GHz): 1.184, 0.600, 0.470

## C1CC[C@@]23NCNC[C@H]2CC[C@H]3NC1, C11H21N3

Vibrational wavenumbers, cm⁻¹: 75, 136, 159, 182, 223, 258, 286, 312, 336, 358, 391, 410, 436, 463, 506, 525, 533, 546, 626, 641, 694, 747, 773, 820, 830, 834, 864, 882, 921, 933, 954, 960, 967, 998, 1008, 1035, 1041, 1058, 1086, 1100, 1117, 1129, 1132, 1162, 1176, 1179, 1207, 1225, 1240, 1248, 1253, 1269, 1289, 1302, 1310, 1317, 1336, 1346, 1347, 1361, 1365, 1376, 1391, 1392, 1406, 1414, 1432, 1461, 1476, 1483, 1490, 1494, 1498, 1504, 1510, 1513, 1517, 1521, 2970, 2971, 2985, 2988, 3024, 3032, 3041, 3049, 3054, 3059, 3065, 3070, 3081, 3087, 3095, 3096, 3098, 3113, 3501, 3525, 3547
Zero-point energy: 8.837 eV
Entropy at 298.15 K (vibrations below 60 cm^-1 counted as 60): 434.8 J/(mol K)
Rotational constants (GHz): 1.058, 0.666, 0.503

## CNc1ccc2noc(NC(=O)c3ncncc3NO)c2c1F, C13H11FN6O3

Vibrational wavenumbers, cm⁻¹: 21, 27, 36, 63, 85, 110, 116, 120, 152, 172, 192, 201, 219, 239, 255, 274, 308, 319, 336, 352, 388, 400, 430, 454, 460, 510, 535, 536, 565, 580, 602, 622, 629, 644, 652, 685, 710, 717, 745, 759, 793, 808, 823, 843, 900, 918, 929, 946, 969, 971, 983, 1045, 1089, 1094, 1114, 1152, 1154, 1164, 1183, 1197, 1220, 1242, 1251, 1328, 1334, 1350, 1394, 1400, 1422, 1426, 1460, 1466, 1482, 1491, 1495, 1502, 1520, 1535, 1557, 1573, 1612, 1614, 1658, 1724, 1750, 3010, 3093, 3140, 3206, 3207, 3215, 3225, 3509, 3553, 3606, 3816
Zero-point energy: 6.737 eV
Entropy at 298.15 K (vibrations below 60 cm^-1 counted as 60): 601.6 J/(mol K)
Rotational constants (GHz): 0.494, 0.140, 0.117

## NCO/N=C\c1ccccc1, C8H10N2O

Vibrational wavenumbers, cm⁻¹: 29, 54, 122, 148, 184, 275, 296, 409, 414, 420, 479, 565, 592, 626, 703, 744, 772, 806, 859, 862, 908, 912, 948, 968, 994, 1011, 1014, 1019, 1053, 1111, 1165, 1175, 1206, 1218, 1289, 1325, 1355, 1382, 1400, 1412, 1482, 1503, 1529, 1623, 1648, 1668, 1676, 3084, 3149, 3158, 3175, 3185, 3197, 3208, 3264, 3524, 3613
Zero-point energy: 4.706 eV
Entropy at 298.15 K (vibrations below 60 cm^-1 counted as 60): 413.4 J/(mol K)
Rotational constants (GHz): 3.178, 0.532, 0.473